# Geometry (calculated, gas phase, Å, at the energy minimum)

## NC[C@@H]1CC[C@H]([N+](=O)[O-])C1, C6H12N2O2

22
C6H12N2O2
H -0.6950 -2.0281 -0.3433
H -2.1716 -1.0733 -2.0368
H -2.2953 0.0327 -3.2137
C -1.0387 0.5945 -1.7007
C -0.4282 -1.0859 0.1326
C 0.7552 -1.2320 1.0852
C 1.3247 0.1882 1.2292
C 0.7623 0.9937 0.0428
O -0.3384 0.8170 2.7360
H -1.7584 1.0788 -1.0270
O 1.7186 1.2273 3.2823
H 2.4060 0.2111 1.2974
H 0.0297 1.7110 0.4157
H 0.7843 -0.4897 -1.5314
H -0.6103 1.3766 -2.3296
H -1.2965 -0.7073 0.6763
H 0.5008 -1.6719 2.0470
H 1.5252 -1.8522 0.6254
C 0.0568 -0.0281 -0.8580
H 1.5442 1.5470 -0.4726
N -1.6409 -0.4047 -2.5797
N 0.8655 0.7953 2.5228

Rotational constants (GHz): 3.202, 0.706, 0.685

## O=C(O)[C@@H]1CC[C@H](C(=O)O)C1, C7H10O4

21
C7H10O4
O -2.4876 0.1972 1.7309
C 1.1451 0.0108 -0.8606
O 2.6694 0.6863 0.8117
H -2.0422 0.8936 -0.6574
C 0.1252 1.1536 -0.7237
H 0.7661 -2.1193 -1.1916
C 1.8001 -0.2823 0.4669
C 0.2835 -1.1552 -1.3321
C -1.3061 0.6816 1.2949
H -0.0663 1.5614 -1.7153
H 0.0768 -1.0238 -2.3950
H -1.8782 -1.4046 -1.0574
H -0.9209 -1.6087 0.4004
H -2.4964 0.3251 2.6878
O 1.5956 -1.2481 1.1565
H 1.9365 0.2769 -1.5608
H 2.9886 0.4624 1.6948
H 0.4718 1.9571 -0.0792
C -1.0107 -1.0330 -0.5181
C -1.1481 0.4841 -0.1891
O -0.5024 1.1849 2.0365

Rotational constants (GHz): 1.613, 0.992, 0.814

## O=C(O)[C@@H]1CC[C@H](c2ccccc2)C1, C12H14O2

28
C12H14O2
H 2.4033 -2.3577 -0.7498
H 0.2782 -1.6757 0.3543
C 0.7950 0.4235 0.3323
H 1.5276 -1.2635 1.5295
C -2.9368 1.5285 2.1803
H 0.6353 -2.9865 -3.6509
H 2.3634 -0.3177 -2.5070
C -0.5433 1.7393 2.0147
H -1.7079 -0.4505 -0.2865
C 1.1599 -1.0554 0.5258
C -1.7143 0.2596 0.5316
C -0.5103 0.8210 0.9677
H -1.7514 2.8080 3.4305
C 0.8533 0.6319 -1.2037
C -1.7467 2.0931 2.6195
C -2.9161 0.6104 1.1332
H 1.5872 1.0210 0.7907
H 0.3824 2.1822 2.3602
H -3.8386 0.1675 0.7846
O 1.3026 -2.3872 -3.2933
C 1.5903 -0.5858 -1.7898
C 2.1954 -1.3054 -0.5624
C 0.6455 -1.5370 -2.4755
H -3.8731 1.7998 2.6469
H 3.1369 -0.8191 -0.3023
H -0.1488 0.7021 -1.6206
O -0.5473 -1.6001 -2.3138
H 1.3784 1.5538 -1.4462

Rotational constants (GHz): 1.657, 0.390, 0.343

## O=[N+]([O-])[C@@H]1CC[C@H](CO)C1, C6H11NO3

21
C6H11NO3
O 2.1740 0.6263 -1.1257
O 1.3709 0.5510 -3.1319
H 1.2510 -1.4240 -0.1427
O 1.1152 1.0365 1.5785
H -0.5004 -0.5731 -2.2862
H -1.8025 1.0501 1.1776
H 1.1630 -0.9143 2.2797
C 0.1924 -1.2309 -0.3108
C -0.8226 0.9732 -0.7701
N 1.2848 0.3681 -1.9311
C -0.5163 -0.7133 0.9566
H -1.5098 1.4199 -1.4848
C -1.5197 0.3180 0.4229
H -0.1151 0.1404 2.8828
H -2.4273 -0.1897 0.0914
H 1.6659 0.8300 0.8147
C 0.4455 -0.1383 1.9908
H -0.2581 -2.1635 -0.6457
C -0.0143 -0.1707 -1.4041
H -1.0368 -1.5362 1.4502
H -0.1400 1.7405 -0.4121

Rotational constants (GHz): 2.230, 1.066, 0.907

## O=[N+]([O-])[C@@H]1CC[C@H](O)C1, C5H9NO3

18
C5H9NO3
H 0.8059 1.1040 -2.0949
H 1.3728 -1.4155 -1.5226
H 0.3924 2.2537 0.3447
H -0.0794 -1.9403 0.6853
H 2.0050 0.8274 -0.8231
N -1.5015 0.0387 1.4436
H 0.4198 0.5231 1.9798
C 0.6103 -0.7975 -1.0524
O -0.5999 -1.0749 -1.7290
C -0.0649 0.2318 1.0553
C 0.5146 -1.0596 0.4511
C 0.0352 1.3060 -0.0493
O -1.8371 0.3568 2.5694
C 0.9586 0.6881 -1.1024
H 1.5141 -1.2059 0.8595
O -2.2598 -0.4218 0.5950
H -0.9528 1.4701 -0.4772
H -1.3334 -0.8842 -1.1330

Rotational constants (GHz): 3.000, 1.317, 1.155